Computed proton affinities of CNC(OC)OC(Cl)Nc1nonc1NO (isolated molecules, 298.15 K, ±3 kJ/mol)

ion formed: atom, proton affinity (kJ/mol)
C[NH2+]C(OC)OC(Cl)Nc1nonc1NO: N, 956
CNC(OC)OC(Cl)[NH2+]c1nonc1NO: N, 878
CNC(OC)OC(Cl)Nc1no[nH+]c1NO: N, 877
CNC(OC)OC(Cl)Nc1nonc1[NH2+]O: N, 876
CNC(OC(Cl)Nc1nonc1NO)[OH+]C: O, 872